Conformers of O=C[C@]1(S)C[C@H](CN[C@@]23CCC[C@H]2CNCC3)CN1, computed (isolated molecules, atoms numbered as in the SMILES, hydrogens last, from a machine-learned potential, ±0.4 kJ/mol)

conformer	shape	energy above the lowest (kJ/mol)
1	O1-C2-C3-S4 -111°; C2-C3-S4-H21 57°; C5-C6-C7-N8 -54°; C6-C7-N8-C9 170°; C7-N8-C9-C10 53°; N8 on C9 axial; C10 on C9 equatorial; C12 on C13 equatorial	0.0
2	O1-C2-C3-S4 107°; C2-C3-S4-H21 61°; C5-C6-C7-N8 -62°; C6-C7-N8-C9 -170°; C7-N8-C9-C10 81°; N8 on C9 axial; C10 on C9 equatorial; C12 on C13 equatorial	3.4
3	O1-C2-C3-S4 -127°; C2-C3-S4-H21 68°; C5-C6-C7-N8 -177°; C6-C7-N8-C9 178°; C7-N8-C9-C10 67°; N8 on C9 axial; C10 on C9 equatorial; C12 on C13 equatorial; hydrogen bond N19-H···O1 2.18 Å	3.8
4	O1-C2-C3-S4 -120°; C2-C3-S4-H21 -61°; C5-C6-C7-N8 -176°; C6-C7-N8-C9 174°; C7-N8-C9-C10 61°; N8 on C9 axial; C10 on C9 equatorial; C12 on C13 equatorial; hydrogen bond N19-H···O1 2.24 Å	10.1
5	O1-C2-C3-S4 -125°; C2-C3-S4-H21 72°; C5-C6-C7-N8 -61°; C6-C7-N8-C9 -179°; C7-N8-C9-C10 64°; hydrogen bond N8-H···N15 2.15 Å	12.3